**Computed bonds broken and formed (isolated molecules, 298.15 K, bond dissociation enthalpies in kJ/mol, ±2 kJ/mol)**

C#CC=C=CCF + chlorine (ClCl) -> C#CC=C=CCl + FCCl
Broken: C-C in C#CC=C=CCF 315, Cl-Cl in chlorine (ClCl) 242
Formed: C-Cl in C#CC=C=CCl 273, C-Cl in FCCl 355
ΔH = 557 - 628 = -71 kJ/mol